A distorted molecule: calculated positions (Å) and forces (kcal/mol/Å, ±0.2); atoms in the order of the SMILES, hydrogens last

**CS(=O)(=O)C[C@@H](C#N)c1cccs1**

Energy above the relaxed shape: 8.6 kcal/mol

atom,x (Å),y (Å),z (Å),Fx (kcal/mol/Å),Fy (kcal/mol/Å),Fz (kcal/mol/Å)
C1,1.401,-0.877,1.520,-36.8,-2.5,17.0
S2,-0.293,-1.542,1.578,44.2,-17.1,-94.9
O3,-0.550,-1.983,2.881,-13.4,-9.2,47.4
O4,-0.424,-2.480,0.450,0.2,29.6,35.2
C5,-1.332,-0.162,1.195,-51.6,-7.6,53.0
C6,-1.575,0.111,-0.268,39.0,25.7,-3.7
C7,-2.647,1.069,-0.415,-32.2,24.0,-0.1
N8,-3.518,1.839,-0.479,17.2,-14.2,0.5
C9,-0.309,0.620,-0.942,7.3,-6.9,-5.4
C10,0.481,-0.082,-1.822,-6.1,6.5,-0.1
C11,1.671,0.649,-2.187,-19.6,-26.0,-7.2
C12,1.739,1.855,-1.595,12.5,22.0,15.0
S13,0.401,2.138,-0.527,5.9,-0.6,-9.5
H14,1.453,-0.136,2.308,2.1,4.8,1.7
H15,1.558,-0.444,0.552,7.1,-0.5,-9.3
H16,2.022,-1.712,1.785,8.5,-7.8,-4.9
H17,-2.321,-0.542,1.675,33.3,16.2,-16.5
H18,-1.022,0.716,1.810,-3.0,-12.9,-15.0
H19,-1.831,-0.783,-0.767,-9.0,-26.4,-10.1
H20,0.178,-1.063,-2.199,7.5,8.9,3.9
H21,2.392,0.266,-2.890,2.7,1.4,0.1
H22,2.559,2.580,-1.690,-15.5,-7.5,3.0

Bond to hydrogen, length, relaxed length, force on H away from its neighbour:
C1–H14 1.083 1.086 4.6
C1–H15 1.072 1.086 9.2
C1–H16 1.074 1.088 9.8
C5–H17 1.163 1.091 -40.4
C5–H18 1.116 1.089 -19.3
C6–H19 1.055 1.090 29.3
C10–H20 1.094 1.078 -11.4
C11–H21 1.077 1.078 1.2
C12–H22 1.099 1.076 -16.8